Proton affinities, calculated (gas phase, 298.15 K, ±0.6 kcal/mol):

CC(=O)Oc1cccc(CC[N+](=O)[O-])c1

{"ion_formed": "CC(=[OH+])Oc1cccc(CC[N+](=O)[O-])c1", "atom": "O", "proton_affinity_kcal_per_mol": 201.7}

CC(=O)c1cccc(CCBr)c1

{"ion_formed": "CC(=[OH+])c1cccc(CCBr)c1", "atom": "O", "proton_affinity_kcal_per_mol": 206.6}

CC(=O)c1cccc(CCC(F)(F)F)c1

{"ion_formed": "CC(=[OH+])c1cccc(CCC(F)(F)F)c1", "atom": "O", "proton_affinity_kcal_per_mol": 205.0}

CC(=O)c1cccc(CCC(N)=O)c1

{"ion_formed": "CC(=[OH+])c1cccc(CCC(N)=O)c1", "atom": "O", "proton_affinity_kcal_per_mol": 216.3}
{"ion_formed": "CC(=O)c1cccc(CCC(N)=[OH+])c1", "atom": "O", "proton_affinity_kcal_per_mol": 214.6}

CC(=O)c1cccc(CCC2CC2)c1

{"ion_formed": "CC(=[OH+])c1cccc(CCC2CC2)c1", "atom": "O", "proton_affinity_kcal_per_mol": 208.2}

CC(=O)c1cccc(CCC=O)c1

{"ion_formed": "CC(=[OH+])c1cccc(CCC=O)c1", "atom": "O", "proton_affinity_kcal_per_mol": 209.8}
{"ion_formed": "CC(=O)c1cccc(CCC=[OH+])c1", "atom": "O", "proton_affinity_kcal_per_mol": 195.8}